Enthalpies of isomers (calculated, gas phase, 298.15 K):

**C6H10N2O (±0.8 kJ/mol)**

isomer: enthalpy above the lowest of these (kJ/mol)
- CC[C@@](N)(C#N)[C@H]1CO1: 0.4
- CC[C@@](N)(C#N)[C@@H]1CO1: 0.0

**C7H15NO2 (±1.9 kJ/mol)**

- CN[C@@H]1[C@H](OC)OC[C@H]1C: 155.5
- CC[C@@H]1CNCO[C@H]1OC: 150.7
- CC(=O)NCOCC(C)C: 53.5
- COC(=O)[C@@H](N)C(C)(C)C: 39.7
- CC(C)CNC(=O)CCO: 23.5
- CCOC(=O)NCC(C)C: 0.0

**C10H13NO (±0.9 kJ/mol)**

- C=CC(C=C)OC/C=C\CC#N: 7.0
- C=CC(C=C)OC/C=C/CC#N: 0.0

**C6H11NS (±0.8 kJ/mol)**

- C=C(C)[C@@H]1N[C@@H]1SC: 9.3
- C=C(C)[C@@H]1N[C@H]1SC: 0.0

**C10H16O2 (±0.9 kJ/mol)**

- CC(=O)O[C@@H]1CCC[C@@H]1C1CC1: 1.9
- CC(=O)O[C@@H]1CCC[C@H]1C1CC1: 0.0

**C3H3NO3 (±1.4 kJ/mol)**

- N#C[C@@H]1COOO1: 352.1
- O=[N+]([O-])[C@@H]1C=C1O: 283.2
- N#C[C@@H]1OCOO1: 158.1
- CC(=O)OC#[N+][O-]: 106.0
- COC(=O)C#[N+][O-]: 58.0
- O=C(O)CC#[N+][O-]: 0.0

**C10H11ClO (±0.9 kJ/mol)**

- CC[C@@H]1O[C@@H]1c1ccc(Cl)cc1: 2.8
- CC[C@@H]1O[C@H]1c1ccc(Cl)cc1: 0.0

**C8H12F2O4S (±1 kJ/mol)**

- CO[C@@]1(CO)CS[C@@](C(C)=O)(C(F)F)O1: 4.1
- CO[C@@]1(CO)CS[C@](C(C)=O)(C(F)F)O1: 0.0